# Reaction thermochemistry, calculated (gas phase, 298.15 K, from a machine-learned potential, ±0.8 kcal/mol)

reaction: type; ΔH (kcal/mol); ΔG (kcal/mol)
Cc1ccc(CC(=O)OC(=O)CS)cc1 + methane (C) -> CCS + Cc1ccc(CC(=O)OC=O)cc1: exchange of groups with methane; 6.7; 3.6
Cc1ccc(CC(=O)OC(=O)C[N+](=O)[O-])cc1 + chlorine (ClCl) -> O=C(Cc1ccc(CCl)cc1)OC(=O)C[N+](=O)[O-] + hydrogen chloride (Cl): chlorination of a saturated carbon; -27.0; -25.8
N#CCC(=O)OC(=O)CB(O)O + chlorine (ClCl) -> N#CC(Cl)C(=O)OC(=O)CB(O)O + hydrogen chloride (Cl): chlorination of a saturated carbon; -19.7; -19.1
N#CCC(=O)OC(=O)CCN + chlorine (ClCl) -> N#CC(Cl)C(=O)OC(=O)CCN + hydrogen chloride (Cl): chlorination of a saturated carbon; -18.4; -17.7
N#CCC(=O)OC(=O)CO + water (O) -> NC(=O)CC(=O)OC(=O)CO: addition of water to the C≡N bond; -22.3; -11.4
N#CCC(=O)OC(=O)Cc1cccs1 + nitric acid (O[N+](=O)[O-]) -> N#CCC(=O)OC(=O)Cc1ccc([N+](=O)[O-])s1 + water (O): nitration of the aromatic ring with nitric acid; -25.2; -23.5
N#CCCC(=O)OC(=O)CC1CO1 + water (O) -> N#CCCC(=O)O + carboxymethyloxirane (O=C(O)CC1CO1): hydrolysis of the C(=O)-O bond; -10.2; -13.3
N#Cc1ccc(CC(=O)OC(=O)CC2CC2)cc1 + hydrogen ([H][H]) -> CCCCC(=O)OC(=O)Cc1ccc(C#N)cc1: opening of the three-membered ring with hydrogen; -36.7; -28.9
NC(=O)CC(=O)OC(=O)CC(F)(F)F + chlorine (ClCl) -> NC(=O)C(Cl)C(=O)OC(=O)CC(F)(F)F + hydrogen chloride (Cl): chlorination of a saturated carbon; -23.4; -22.4
NCC(=O)OC(=O)COc1ccccc1 + methane (C) -> CC(=O)OC(=O)COc1ccccc1 + methylamine (CN): exchange of groups with methane; 4.5; 2.3
NCCC(=O)OC(=O)CB(O)O + water (O) -> NCCC(=O)O + O=C(O)CB(O)O: hydrolysis of the C(=O)-O bond; -13.3; -14.5
O=C(CC1CC1)OC(=O)C[N+](=O)[O-] + methane (C) -> CC(=O)OC(=O)C[N+](=O)[O-] + methylcyclopropane (CC1CC1): exchange of groups with methane; 3.0; 0.3